**Isomers of C3H4ClF3OS, computed (isolated molecules, 298.15 K, from a machine-learned potential, ±1.7 kJ/mol)**

isomer: enthalpy above the lowest of these (kJ/mol)
- FC(F)(F)O[C@@H](Cl)CS: 0
- FC(F)(F)OC[C@@H](S)Cl: 13